## Conformers (calculated, gas phase, atoms numbered as in the SMILES, hydrogens last, ±0.1 kcal/mol)

### CP(C)(=O)[C@@H]1CCC[C@H]1CO

conformer: shape | ΔE (kcal/mol)
1: C1-P2-C5-C6 66°; C8-C9-C10-O11 -167°; C9-C10-O11-H28 -71°; hydrogen bond O11-H···O4 1.84 Å | 0.00
2: C1-P2-C5-C6 64°; C8-C9-C10-O11 79°; C9-C10-O11-H28 82°; hydrogen bond O11-H···O4 1.99 Å | 1.76
3: C1-P2-C5-C6 -180°; C8-C9-C10-O11 -177°; C9-C10-O11-H28 179° | 3.90
4: C1-P2-C5-C6 47°; C8-C9-C10-O11 -62°; C9-C10-O11-H28 -80° | 4.65
5: C1-P2-C5-C6 50°; C8-C9-C10-O11 -60°; C9-C10-O11-H28 -167° | 4.71

### CS(=O)(=O)[C@@H]1CCC[C@@H]1C#N

1: C1-S2-C5-C6 -165° | 0.00
2: C1-S2-C5-C6 169° | 2.50
3: C1-S2-C5-C6 -58° | 3.46
4: C1-S2-C5-C6 80° | 4.33

### CS(=O)(=O)[C@@H]1CCC[C@@H]1C(F)(F)F

1: C1-S2-C5-C6 -168°; C8-C9-C10-F11 66° | 0.00
2: C1-S2-C5-C6 54°; C8-C9-C10-F11 175° | 1.46
3: C1-S2-C5-C6 179°; C8-C9-C10-F11 56° | 1.72
4: C1-S2-C5-C6 65°; C8-C9-C10-F11 64° | 2.92

### CS(=O)(=O)[C@@H]1CCC[C@H]1C(F)(F)F

1: C1-S2-C5-C6 -177°; C8-C9-C10-F11 62° | 0.00
2: C1-S2-C5-C6 -61°; C8-C9-C10-F11 -63° | 1.19
3: C1-S2-C5-C6 54°; C8-C9-C10-F11 62° | 3.18
4: C1-S2-C5-C6 -160°; C8-C9-C10-F11 -47° | 3.59
5: C1-S2-C5-C6 -49°; C8-C9-C10-F11 69° | 5.05

### CS(=O)(=O)[C@@H]1CCC[C@@H]1C1CC1

1: C1-S2-C5-C6 -162°; C8-C9-C10-C11 157° | 0.00
2: C1-S2-C5-C6 -69°; C8-C9-C10-C11 83° | 0.14
3: C1-S2-C5-C6 51°; C8-C9-C10-C11 83° | 1.16
4: C1-S2-C5-C6 -61°; C8-C9-C10-C11 157° | 1.18
5: C1-S2-C5-C6 -74°; C8-C9-C10-C11 -25° | 1.84

### CS(=O)(=O)[C@@H]1CCC[C@H]1C1CC1

1: C1-S2-C5-C6 -61°; C8-C9-C10-C11 -164° | 0.00
2: C1-S2-C5-C6 -71°; C8-C9-C10-C11 -88° | 0.11
3: C1-S2-C5-C6 -174°; C8-C9-C10-C11 -87° | 0.83
4: C1-S2-C5-C6 54°; C8-C9-C10-C11 -87° | 1.45